Calculated electron affinities of radicals (isolated molecules, 298.15 K, ±0.5 kcal/mol)

radical: anion | electron affinity (kcal/mol)
CNC1CCC[N]CC1: CNC1CCC[N-]CC1 | 18.8
C[N]C1CCCNCC1: C[N-]C1CCCNCC1 | 19.7